Calculated bond dissociation enthalpies (isolated molecules, 298.15 K, some bonds left out, ±1.9 kJ/mol):

**c1nc2c(s1)NCC2**

bond: radicals formed | bond dissociation enthalpy (kJ/mol)
C-H: [c]1nc2c(s1)NCC2 + [H] | 465.5
N-H: c1nc2c(s1)[N]CC2 + [H] | 318.3
C-H: [CH]1Cc2ncsc2N1 + [H] | 382.9
C-H: [CH]1CNc2scnc21 + [H] | 358.9

**C#CCCSSC**

C-C: [C]#C + [CH2]CSSC | 518.6
C-C: C#C[CH2] + [CH2]SSC | 306.6
C-S: C#CC[CH2] + CS[S] | 250.7
S-S: C#CCC[S] + C[S] | 272.4
C-S: C#CCCS[S] + [CH3] | 247.2
C-H: [C]#CCCSSC + [H] | 557.9
C-H: C#C[CH]CSSC + [H] | 368.7
C-H: C#CC[CH]SSC + [H] | 398.9
C-H: C#CCCSS[CH2] + [H] | 399.5

**CCC(Cl)CC(=O)O**

C-C: [CH3] + [CH2]C(Cl)CC(=O)O | 378.3
C-C: [CH2]C + O=C(O)C[CH]Cl | 370.7
C-Cl: CC[CH]CC(=O)O + [Cl] | 356.0
C-C: CC[CH]Cl + [CH2]C(=O)O | 352.9
C-C: [CH2]C(Cl)CC + O=[C]O | 385.3
C-O: CCC(Cl)C[C]=O + [OH] | 458.5
C-H: [CH2]CC(Cl)CC(=O)O + [H] | 426.7
C-H: C[CH]C(Cl)CC(=O)O + [H] | 410.7
C-H: CC[C](Cl)CC(=O)O + [H] | 409.6
C-H: CCC(Cl)[CH]C(=O)O + [H] | 398.4
O-H: CCC(Cl)CC([O])=O + [H] | 462.6

**c1nc(C2CC2)co1**

C-C: [c]1cocn1 + [CH]1CC1 | 500.7
C-H: [c]1nc(C2CC2)co1 + [H] | 489.5
C-H: c1nc([C]2CC2)co1 + [H] | 416.8
C-H: [CH]1CC1c1cocn1 + [H] | 455.2
C-H: [c]1ocnc1C1CC1 + [H] | 507.3

**O=C(CCF)NO**

C-C: [CH2]C(=O)NO + [CH2]F | 367.9
C-F: [CH2]CC(=O)NO + [F] | 472.9
C-N: O=[C]CCF + [NH]O | 331.8
N-O: [NH]C(=O)CCF + [OH] | 296.8
C-H: O=C([CH]CF)NO + [H] | 402.2
C-H: O=C(C[CH]F)NO + [H] | 420.1
N-H: O=C(CCF)[N]O + [H] | 359.2
O-H: [O]NC(=O)CCF + [H] | 330.2

**COC(=O)C(C)=C=O**

C-O: [CH3] + CC(=C=O)C([O])=O | 373.1
C-O: C[O] + CC([C]=O)=C=O | 413.7
C-C: CO[C]=O + C[C]=C=O | 411.9
C-C: COC(=O)[C]=C=O + [CH3] | 410.5
C-H: [CH2]OC(=O)C(C)=C=O + [H] | 415.5
C-H: [CH2]C(=C=O)C(=O)OC + [H] | 389.3